**Vibrations of FC(F)(F)[C@H]1CCC=C[C@H]1Oc1ccccc1, C13H13F3O (calculated, gas phase, harmonic)**

Frequencies (harmonic, cm-1): 23, 53, 58, 88, 105, 150, 168, 222, 231, 260, 296, 328, 385, 410, 420, 478, 509, 516, 545, 558, 578, 622, 643, 702, 711, 736, 750, 763, 819, 832, 869, 890, 899, 933, 973, 977, 991, 996, 1005, 1013, 1026, 1048, 1081, 1090, 1106, 1138, 1155, 1170, 1188, 1193, 1201, 1249, 1273, 1275, 1315, 1328, 1339, 1352, 1359, 1379, 1385, 1392, 1434, 1439, 1482, 1491, 1504, 1532, 1637, 1651, 1700, 3018, 3049, 3058, 3065, 3076, 3117, 3161, 3184, 3189, 3191, 3205, 3212, 3218
Zero-point energy: 148.9 kcal/mol
Entropy at 298.15 K (vibrations below 60 cm^-1 counted as 60): 502.4 J/(mol K)
Rotational constants (GHz): 0.761, 0.316, 0.260